**Reaction enthalpies from bond strengths, computed (gas phase, 298.15 K, bond dissociation enthalpies in kJ/mol, from a machine-learned potential, ±2 kJ/mol)**

C#CC1CCC(=O)C(C(=O)OC)C1 + [H][H] (hydrogen) → COC(=O)C1CCCCC1=O + C#C (acetylene): ΔH -16.5 kJ/mol
  broken: C-C in C#CC1CCC(=O)C(C(=O)OC)C1 521.3, H-H in [H][H] (hydrogen) 435.4
  formed: C-H in COC(=O)C1CCCCC1=O 416.0, C-H in C#C (acetylene) 557.2